Molecules in contact, calculated (gas phase, best geometry found, against the relaxed molecules far apart, ±0.004 eV)

pair                                interaction energy (eV)
F/C=C/CS with O=c1cc[nH]c(=O)[nH]1  -0.311

22
F/C=C/CS and O=c1cc[nH]c(=O)[nH]1, interaction energy -0.311 eV
F -1.762 3.876 1.146
C -2.325 2.683 1.376
C -1.792 1.561 0.917
C -2.418 0.234 1.176
S -1.395 -0.665 2.403
H -3.236 2.756 1.954
H -0.872 1.601 0.347
H -2.432 -0.361 0.267
H -3.424 0.345 1.573
H -1.803 -1.899 2.084
O 3.247 -0.935 -3.313
C 2.627 -0.886 -2.272
C 3.188 -0.663 -0.950
C 2.373 -0.632 0.119
N 1.017 -0.802 0.008
C 0.384 -1.017 -1.193
O -0.819 -1.160 -1.290
N 1.236 -1.050 -2.271
H 4.252 -0.526 -0.861
H 2.734 -0.469 1.123
H 0.416 -0.787 0.826
H 0.802 -1.204 -3.169